## Calculated proton affinities of N#CN1CCC(Cc2ccccc2)C1 (gas phase, 298.15 K, from a machine-learned potential, ±2 kJ/mol)

ion formed: atom; proton affinity (kJ/mol)
- [NH+]#CN1CCC(Cc2ccccc2)C1: N; 892
- N#C[NH+]1CCC(Cc2ccccc2)C1: N; 856